# Vibrations, calculated (gas phase, harmonic)

## ON[C@@]1(Cc2ccccc2)CCC[C@@H]2CCSCC[C@H]21, C17H25NOS

Vibrational wavenumbers, cm⁻¹: 30, 42, 61, 77, 92, 103, 131, 185, 195, 203, 220, 237, 275, 298, 309, 343, 347, 362, 383, 408, 415, 426, 448, 459, 482, 521, 538, 579, 601, 629, 644, 658, 712, 714, 742, 759, 792, 824, 841, 861, 866, 878, 897, 902, 921, 931, 946, 954, 974, 989, 990, 1005, 1007, 1016, 1020, 1046, 1051, 1066, 1085, 1103, 1113, 1124, 1125, 1138, 1159, 1172, 1176, 1187, 1203, 1220, 1228, 1233, 1242, 1259, 1286, 1304, 1307, 1318, 1325, 1334, 1345, 1350, 1356, 1360, 1368, 1376, 1382, 1386, 1392, 1395, 1412, 1472, 1482, 1485, 1489, 1494, 1497, 1499, 1509, 1510, 1523, 1534, 1630, 1653, 2982, 3006, 3020, 3036, 3039, 3042, 3050, 3051, 3059, 3063, 3067, 3076, 3092, 3098, 3099, 3105, 3110, 3124, 3169, 3180, 3188, 3196, 3206, 3481, 3839
Zero-point energy: 249.2 kcal/mol
Entropy at 298.15 K (vibrations below 60 cm^-1 counted as 60): 571.6 J/(mol K)
Rotational constants (GHz): 0.362, 0.296, 0.212

## ON[C@@]1(Cc2ccccc2)CCC[C@H]2CCSCC[C@@H]21, C17H25NOS

Vibrational wavenumbers, cm⁻¹: 30, 46, 67, 82, 93, 122, 144, 177, 185, 196, 221, 234, 273, 297, 300, 320, 348, 355, 376, 390, 396, 420, 438, 467, 479, 526, 543, 567, 614, 629, 638, 671, 719, 724, 745, 756, 814, 820, 832, 838, 870, 879, 897, 903, 905, 926, 943, 946, 972, 988, 996, 997, 1011, 1016, 1019, 1048, 1052, 1067, 1084, 1096, 1113, 1120, 1126, 1149, 1172, 1180, 1192, 1202, 1212, 1230, 1236, 1239, 1254, 1266, 1280, 1299, 1305, 1318, 1325, 1337, 1342, 1344, 1353, 1362, 1369, 1378, 1383, 1389, 1398, 1411, 1412, 1470, 1484, 1487, 1489, 1490, 1493, 1499, 1503, 1510, 1521, 1533, 1629, 1653, 2995, 3014, 3024, 3028, 3032, 3043, 3050, 3055, 3056, 3062, 3066, 3070, 3077, 3091, 3093, 3100, 3106, 3116, 3161, 3171, 3183, 3192, 3205, 3490, 3842
Zero-point energy: 249.2 kcal/mol
Entropy at 298.15 K (vibrations below 60 cm^-1 counted as 60): 570.8 J/(mol K)
Rotational constants (GHz): 0.434, 0.247, 0.206